Bonds broken and formed (computed, isolated molecules, 298.15 K, bond dissociation enthalpies in kJ/mol, ±3 kJ/mol)

C#Cc1nc2ccc(Br)cc2[nH]1 + hydrogen fluoride, F -> Fc1nc2ccc(Br)cc2[nH]1 + acetylene, C#C
Broken: C-C in C#Cc1nc2ccc(Br)cc2[nH]1 593.9, F-H in hydrogen fluoride, F 570.3
Formed: C-F in Fc1nc2ccc(Br)cc2[nH]1 543.3, C-H in acetylene, C#C 557.2
ΔH = 1164.2 - 1100.5 = 63.7 kJ/mol

C#Cc1nc2ccc(C(C)(C)C)cc2[nH]1 + ammonia, N -> CC(C)(C)c1ccc2nc(N)[nH]c2c1 + acetylene, C#C
Broken: C-C in C#Cc1nc2ccc(C(C)(C)C)cc2[nH]1 593.7, N-H in ammonia, N 448.6
Formed: C-N in CC(C)(C)c1ccc2nc(N)[nH]c2c1 465.4, C-H in acetylene, C#C 557.2
ΔH = 1042.3 - 1022.6 = 19.7 kJ/mol

C#Cc1nc2ccc(C(F)(F)F)cc2[nH]1 + ammonia, N -> C#Cc1nc2ccc(N)cc2[nH]1 + fluoroform, FC(F)F
Broken: C-C in C#Cc1nc2ccc(C(F)(F)F)cc2[nH]1 465.2, N-H in ammonia, N 448.6
Formed: C-N in C#Cc1nc2ccc(N)cc2[nH]1 434.1, C-H in fluoroform, FC(F)F 446.1
ΔH = 913.8 - 880.2 = 33.6 kJ/mol

C#Cc1nc2ccc(C=O)cc2[nH]1 + hydrogen fluoride, F -> fluoroacetylene, C#CF + O=Cc1ccc2nc[nH]c2c1
Broken: C-C in C#Cc1nc2ccc(C=O)cc2[nH]1 593.3, F-H in hydrogen fluoride, F 570.3
Formed: C-F in fluoroacetylene, C#CF 542.4, C-H in O=Cc1ccc2nc[nH]c2c1 485.3
ΔH = 1163.6 - 1027.7 = 135.9 kJ/mol